Computed tautomeric equilibria (gas phase, 298.15 K, ±0.5 kcal/mol)

tautomer A: tautomer B, ΔH (A to B) (kcal/mol), ΔG (A to B) (kcal/mol)
CC1CCC(O)=C(S)C1: CC1CCC(=O)C(S)C1, -4.2, -4.4
CC1CCC(O)C(=S)C1: CC1CCC(=O)C(S)C1, -7.5, -8.1
CC1C=C(S)C(O)CC1: CC1CCC(=O)C(S)C1, -11.7, -11.8
CC1CC=C(O)C(S)C1: CC1CCC(=O)C(S)C1, -8.2, -8.6
CC1CC=C(O)C([N+](=O)[O-])C1: CC1CCC(=O)C([N+](=O)[O-])C1, -6.1, -6.4
CC1CC=C(O)C(=[N+]([O-])O)C1: CC1CCC(=O)C([N+](=O)[O-])C1, -11.4, -11.5
CC1CCC(O)=C([N+](=O)[O-])C1: CC1CCC(=O)C([N+](=O)[O-])C1, 2.1, 1.5
CC1CCC(=O)C(=[N+]([O-])O)C1: CC1CCC(=O)C([N+](=O)[O-])C1, -1.2, -1.9
CCC1CC(Br)CC=C1O: CCC1CC(Br)CCC1=O, -10.4, -10.1
CCC1=C(O)CCC(Br)C1: CCC1CC(Br)CCC1=O, -9.1, -8.5
CCC1CC(=C(O)O)CCC1=O: CCC1CC(C(=O)O)CCC1=O, -25.3, -24.4
CCC1CC(=C(O)O)CC=C1O: CCC1CC(C(=O)O)CCC1=O, -35.8, -34.8
CCC1=C(O)CCC(=C(O)O)C1: CCC1CC(C(=O)O)CCC1=O, -34.7, -33.5
CCC1=C(O)CCC(C(=O)O)C1: CCC1CC(C(=O)O)CCC1=O, -8.8, -8.5
CCC1=C(O)CCC(C(C)C)C1: CCC1CC(C(C)C)CCC1=O, -9.3, -9.1
CCC1CC(C(C)C)CC=C1O: CCC1CC(C(C)C)CCC1=O, -10.3, -10.3
CCC1CC(C(F)(F)F)CC=C1O: CCC1CC(C(F)(F)F)CCC1=O, -9.6, -9.5
CCC1=C(O)CCC(C(F)(F)F)C1: CCC1CC(C(F)(F)F)CCC1=O, -8.6, -8.3
CCC1CC(C(=N)O)CC=C1O: CCC1CC(C(N)=O)CCC1=O, -21.6, -22.4
CCC1=C(O)CCC(=C(N)O)C1: CCC1CC(C(N)=O)CCC1=O, -33.0, -32.9
CCC1CC(C(=N)O)CCC1=O: CCC1CC(C(N)=O)CCC1=O, -13.3, -14.3
CCC1=C(O)CCC(C(N)=O)C1: CCC1CC(C(N)=O)CCC1=O, -8.6, -8.2
CCC1CC(C2CC2)CC=C1O: CCC1CC(C2CC2)CCC1=O, -10.6, -10.5
CCC1=C(O)CCC(C2CC2)C1: CCC1CC(C2CC2)CCC1=O, -9.7, -9.3
CCC1=C(O)CCC(C=O)C1: CCC1CC(C=O)CCC1=O, -8.9, -8.3
CCC1=C(O)CCC(=CO)C1: CCC1CC(C=O)CCC1=O, -16.7, -16.3
CCC1CC(=CO)CC=C1O: CCC1CC(C=O)CCC1=O, -18.2, -18.0
CCC1CC(C=O)CC=C1O: CCC1CC(C=O)CCC1=O, -10.2, -9.9
CCC1CC(CO)CC=C1O: CCC1CC(CO)CCC1=O, -10.6, -10.5
CCC1=C(O)CCC(CO)C1: CCC1CC(CO)CCC1=O, -9.3, -9.0
CCC1=C(O)CCC(Cl)C1: CCC1CC(Cl)CCC1=O, -9.0, -8.5
CCC1CC(Cl)CC=C1O: CCC1CC(Cl)CCC1=O, -10.4, -10.1
CCC1CC(N(C)C)CC=C1O: CCC1CC(N(C)C)CCC1=O, -11.2, -11.0
CCC1=C(O)CCC(N(C)C)C1: CCC1CC(N(C)C)CCC1=O, -9.9, -9.4